Bond dissociation enthalpy by substituent, computed (gas phase, 298.15 K, ±0.5 kcal/mol)

| substituent | molecule | product | bond dissociation enthalpy (kcal/mol) |
| --- | --- | --- | --- |
| vinyl | C=Cc1cccc(S)c1 | C=Cc1[c]c(S)ccc1 + [H] | 112.8 |
| acetoxy | CC(=O)Oc1cccc(S)c1 | CC(=O)Oc1[c]c(S)ccc1 + [H] | 113.1 |
| cyano | N#Cc1cccc(S)c1 | N#Cc1[c]c(S)ccc1 + [H] | 114.6 |
| ethynyl | C#Cc1cccc(S)c1 | C#Cc1[c]c(S)ccc1 + [H] | 114.1 |
| methoxycarbonyl | COC(=O)c1cccc(S)c1 | COC(=O)c1[c]c(S)ccc1 + [H] | 113.9 |
| bromo | Sc1cccc(Br)c1 | Sc1[c]c(Br)ccc1 + [H] | 114.1 |
| phenyl | Sc1cccc(-c2ccccc2)c1 | Sc1[c]c(-c2ccccc2)ccc1 + [H] | 112.7 |
| formyl | O=Cc1cccc(S)c1 | O=Cc1[c]c(S)ccc1 + [H] | 114.4 |
| trifluoromethyl | FC(F)(F)c1cccc(S)c1 | FC(F)(F)c1[c]c(S)ccc1 + [H] | 114.2 |
| isopropyl | CC(C)c1cccc(S)c1 | CC(C)c1[c]c(S)ccc1 + [H] | 112.1 |
| aminomethyl | NCc1cccc(S)c1 | NCc1[c]c(S)ccc1 + [H] | 113.1 |
| amino | Nc1cccc(S)c1 | Nc1[c]c(S)ccc1 + [H] | 113.5 |
| acetyl | CC(=O)c1cccc(S)c1 | CC(=O)c1[c]c(S)ccc1 + [H] | 112.3 |
| carbamoyl | NC(=O)c1cccc(S)c1 | NC(=O)c1[c]c(S)ccc1 + [H] | 111.2 |
| methyl | Cc1cccc(S)c1 | Cc1[c]c(S)ccc1 + [H] | 112.6 |
| hydroxy | Oc1cccc(S)c1 | Oc1[c]c(S)ccc1 + [H] | 113.7 |
| mercapto | Sc1cccc(S)c1 | Sc1[c]c(S)ccc1 + [H] | 113.0 |
| methylsulfonyl | CS(=O)(=O)c1cccc(S)c1 | CS(=O)(=O)c1[c]c(S)ccc1 + [H] | 114.6 |
| methylthio | CSc1cccc(S)c1 | CSc1[c]c(S)ccc1 + [H] | 112.3 |
| benzyl | Sc1cccc(Cc2ccccc2)c1 | Sc1[c]c(Cc2ccccc2)ccc1 + [H] | 112.9 |
| tert-butyl | CC(C)(C)c1cccc(S)c1 | CC(C)(C)c1[c]c(S)ccc1 + [H] | 111.4 |
| methoxy | COc1cccc(S)c1 | COc1[c]c(S)ccc1 + [H] | 112.9 |
| H | thiophenol (Sc1ccccc1) | Sc1[c]cccc1 + [H] | 112.8 |
| chloro | Sc1cccc(Cl)c1 | Sc1[c]c(Cl)ccc1 + [H] | 114.6 |
| fluoro | Fc1cccc(S)c1 | Fc1[c]c(S)ccc1 + [H] | 115.4 |
| ethyl | CCc1cccc(S)c1 | CCc1[c]c(S)ccc1 + [H] | 112.7 |
| hydroxymethyl | OCc1cccc(S)c1 | OCc1[c]c(S)ccc1 + [H] | 113.6 |
| cyclopropyl | Sc1cccc(C2CC2)c1 | Sc1[c]c(C2CC2)ccc1 + [H] | 112.2 |
| nitro | O=[N+]([O-])c1cccc(S)c1 | O=[N+]([O-])c1[c]c(S)ccc1 + [H] | 115.6 |
| carboxy | O=C(O)c1cccc(S)c1 | O=C(O)c1[c]c(S)ccc1 + [H] | 114.0 |
| dimethylamino | CN(C)c1cccc(S)c1 | CN(C)c1[c]c(S)ccc1 + [H] | 111.5 |
| acetamido | CC(=O)Nc1cccc(S)c1 | CC(=O)Nc1[c]c(S)ccc1 + [H] | 113.0 |

| substituent | molecule | product | bond dissociation enthalpy (kcal/mol) |
| --- | --- | --- | --- |
| methoxy | COCOC(=O)C(N)c1ccccc1 | [CH2]OC + NC(C([O])=O)c1ccccc1 | 90.0 |
| cyano | N#CCOC(=O)C(N)c1ccccc1 | [CH2]C#N + NC(C([O])=O)c1ccccc1 | 76.7 |
| dimethylamino | CN(C)COC(=O)C(N)c1ccccc1 | [CH2]N(C)C + NC(C([O])=O)c1ccccc1 | 86.9 |
| tert-butyl | CC(C)(C)COC(=O)C(N)c1ccccc1 | [CH2]C(C)(C)C + NC(C([O])=O)c1ccccc1 | 92.3 |
| amino | NCOC(=O)C(N)c1ccccc1 | [CH2]N + NC(C([O])=O)c1ccccc1 | 89.0 |
| H | COC(=O)C(N)c1ccccc1 | [CH3] + NC(C([O])=O)c1ccccc1 | 87.9 |
| acetamido | CC(=O)NCOC(=O)C(N)c1ccccc1 | [CH2]NC(C)=O + NC(C([O])=O)c1ccccc1 | 87.4 |
| methoxycarbonyl | COC(=O)COC(=O)C(N)c1ccccc1 | [CH2]C(=O)OC + NC(C([O])=O)c1ccccc1 | 83.8 |
| isopropyl | CC(C)COC(=O)C(N)c1ccccc1 | [CH2]C(C)C + NC(C([O])=O)c1ccccc1 | 91.1 |
| formyl | NC(C(=O)OCC=O)c1ccccc1 | NC(C([O])=O)c1ccccc1 + [CH2]C=O | 80.2 |
| vinyl | C=CCOC(=O)C(N)c1ccccc1 | [CH2]C=C + NC(C([O])=O)c1ccccc1 | 74.4 |
| hydroxymethyl | NC(C(=O)OCCO)c1ccccc1 | NC(C([O])=O)c1ccccc1 + [CH2]CO | 91.2 |
| trifluoromethyl | NC(C(=O)OCC(F)(F)F)c1ccccc1 | NC(C([O])=O)c1ccccc1 + [CH2]C(F)(F)F | 88.0 |
| aminomethyl | NCCOC(=O)C(N)c1ccccc1 | [CH2]CN + NC(C([O])=O)c1ccccc1 | 91.2 |
| methyl | CCOC(=O)C(N)c1ccccc1 | [CH2]C + NC(C([O])=O)c1ccccc1 | 90.0 |
| hydroxy | NC(C(=O)OCO)c1ccccc1 | NC(C([O])=O)c1ccccc1 + [CH2]O | 93.1 |
| ethyl | CCCOC(=O)C(N)c1ccccc1 | [CH2]CC + NC(C([O])=O)c1ccccc1 | 91.1 |
| ethynyl | C#CCOC(=O)C(N)c1ccccc1 | C#C[CH2] + NC(C([O])=O)c1ccccc1 | 74.8 |
| carboxy | NC(C(=O)OCC(=O)O)c1ccccc1 | NC(C([O])=O)c1ccccc1 + [CH2]C(=O)O | 83.0 |
| cyclopropyl | NC(C(=O)OCC1CC1)c1ccccc1 | NC(C([O])=O)c1ccccc1 + [CH2]C1CC1 | 87.9 |
| mercapto | NC(C(=O)OCS)c1ccccc1 | NC(C([O])=O)c1ccccc1 + [CH2]S | 83.5 |
| fluoro | NC(C(=O)OCF)c1ccccc1 | NC(C([O])=O)c1ccccc1 + [CH2]F | 93.8 |
| carbamoyl | NC(=O)COC(=O)C(N)c1ccccc1 | [CH2]C(N)=O + NC(C([O])=O)c1ccccc1 | 86.9 |
| methylthio | CSCOC(=O)C(N)c1ccccc1 | [CH2]SC + NC(C([O])=O)c1ccccc1 | 82.4 |
| methylsulfonyl | CS(=O)(=O)COC(=O)C(N)c1ccccc1 | [CH2]S(C)(=O)=O + NC(C([O])=O)c1ccccc1 | 88.7 |
| acetoxy | CC(=O)OCOC(=O)C(N)c1ccccc1 | [CH2]OC(C)=O + NC(C([O])=O)c1ccccc1 | 89.8 |
| bromo | NC(C(=O)OCBr)c1ccccc1 | NC(C([O])=O)c1ccccc1 + [CH2]Br | 87.1 |
| nitro | NC(C(=O)OC[N+](=O)[O-])c1ccccc1 | NC(C([O])=O)c1ccccc1 + [CH2][N+](=O)[O-] | 87.6 |
| phenyl | NC(C(=O)OCc1ccccc1)c1ccccc1 | NC(C([O])=O)c1ccccc1 + [CH2]c1ccccc1 | 78.2 |
| chloro | NC(C(=O)OCCl)c1ccccc1 | NC(C([O])=O)c1ccccc1 + [CH2]Cl | 86.3 |
| acetyl | CC(=O)COC(=O)C(N)c1ccccc1 | [CH2]C(C)=O + NC(C([O])=O)c1ccccc1 | 83.2 |

| substituent | molecule | product | bond dissociation enthalpy (kcal/mol) |
| --- | --- | --- | --- |
| benzyl | CCCCCCc1ccccc1 | CCC[CH]CCc1ccccc1 + [H] | 98.9 |
| tert-butyl | CCCCCC(C)(C)C | CCC[CH]CC(C)(C)C + [H] | 98.2 |
| 2-oxopropyl | CCCCCCC(C)=O | CCC[CH]CCC(C)=O + [H] | 99.0 |
| acetoxy | CCCCCOC(C)=O | CCC[CH]COC(C)=O + [H] | 99.5 |
| hydroxy | CCCCCO | CCC[CH]CO + [H] | 99.4 |
| nitro | CCCCC[N+](=O)[O-] | CCC[CH]C[N+](=O)[O-] + [H] | 99.6 |
| phenyl | CCCCCc1ccccc1 | CCC[CH]Cc1ccccc1 + [H] | 99.3 |
| acetamido | CCCCCNC(C)=O | CCC[CH]CNC(C)=O + [H] | 98.8 |
| H | pentane (CCCCC) | C[CH]CCC + [H] | 98.7 |
| hydroxymethyl | CCCCCCO | CCC[CH]CCO + [H] | 98.8 |
| fluoro | CCCCCF | CCC[CH]CF + [H] | 99.8 |
| acetyl | CCCCCC(C)=O | CCC[CH]CC(C)=O + [H] | 99.2 |
| bromo | CCCCCBr | CCC[CH]CBr + [H] | 95.9 |
| mercapto | CCCCCS | CCC[CH]CS + [H] | 97.9 |
| azido | CCCCCN=[N+]=[N-] | CCC[CH]CN=[N+]=[N-] + [H] | 99.4 |
| fluoromethyl | CCCCCCF | CCC[CH]CCF + [H] | 99.1 |
| methoxymethyl | CCCCCCOC | CCC[CH]CCOC + [H] | 98.5 |
| isopropenyl | C=C(C)CCCCC | C=C(C)C[CH]CCC + [H] | 98.9 |
| aminomethyl | CCCCCCN | CCC[CH]CCN + [H] | 98.6 |
| isopropyl | CCCCCC(C)C | CCC[CH]CC(C)C + [H] | 98.8 |
| methylsulfonyl | CCCCCS(C)(=O)=O | CCC[CH]CS(C)(=O)=O + [H] | 97.8 |
| dimethylphosphoryl | CCCCCP(C)(C)=O | CCC[CH]CP(C)(C)=O + [H] | 97.5 |
| methyl | hexane (CCCCCC) | CC[CH]CCC + [H] | 98.9 |
| carbamoyl | CCCCCC(N)=O | CCC[CH]CC(N)=O + [H] | 99.5 |
| methoxycarbonyl | CCCCCC(=O)OC | CCC[CH]CC(=O)OC + [H] | 99.7 |
| ethynyl | C#CCCCCC | C#CC[CH]CCC + [H] | 100.2 |
| cyano | CCCCCC#N | CCC[CH]CC#N + [H] | 100.3 |
| dimethylamino | CCCCCN(C)C | CCC[CH]CN(C)C + [H] | 98.5 |
| trifluoromethyl | CCCCCC(F)(F)F | CCC[CH]CC(F)(F)F + [H] | 99.7 |
| amino | CCCCCN | CCC[CH]CN + [H] | 99.1 |
| methylthio | CCCCCSC | CCC[CH]CSC + [H] | 97.4 |
| cyclopropyl | CCCCCC1CC1 | CCC[CH]CC1CC1 + [H] | 99.1 |
| carboxy | CCCCCC(=O)O | CCC[CH]CC(=O)O + [H] | 99.2 |
| methoxy | CCCCCOC | CCC[CH]COC + [H] | 99.9 |
| allyl | C=CCCCCCC | C=CCC[CH]CCC + [H] | 99.0 |
| chloro | CCCCCCl | CCC[CH]CCl + [H] | 98.2 |
| propynyl | CC#CCCCCC | CC#CC[CH]CCC + [H] | 100.0 |
| formyl | CCCCCC=O | CCC[CH]CC=O + [H] | 99.2 |
| ethyl | CCCCCCC | CCC[CH]CCC + [H] | 98.9 |
| vinyl | C=CCCCCC | C=CC[CH]CCC + [H] | 99.2 |